Reaction enthalpies from bond strengths (computed, isolated molecules, 298.15 K, bond dissociation enthalpies in kJ/mol, ±2 kJ/mol)

CC#CCOC=CS + O (water) -> OC=CS + CC#CCO; broken C-O in CC#CCOC=CS 420.7, O-H in O (water) 496.4; formed C-O in OC=CS 468.7, O-H in CC#CCO 443.3; ΔH 917.1 - 912.0 = 5.1 kJ/mol

COC(CS)OC + C (methane) -> COC(CSC)OC + [H][H] (hydrogen); broken S-H in COC(CS)OC 368.3, C-H in C (methane) 438.0; formed S-C in COC(CSC)OC 309.6, H-H in [H][H] (hydrogen) 435.4; ΔH 806.3 - 745.0 = 61.3 kJ/mol